Enthalpies of isomers (calculated, isolated molecules, 298.15 K):

**C2H5FN2 (±0.15 kcal/mol)**

{"isomer": "N[C@H]1N[C@H]1F", "relative_enthalpy_kcal_per_mol": 0.0}
{"isomer": "N[C@H]1N[C@@H]1F", "relative_enthalpy_kcal_per_mol": 0.4}

**C13H17F3N4O2S (±0.3 kcal/mol)**

{"isomer": "CCCC(=O)N(C[C@H]1C[C@@H]2OCN[C@H]12)c1nc(C(F)(F)F)ns1", "relative_enthalpy_kcal_per_mol": 0.0}
{"isomer": "CCCC(=O)N(C[C@H]1C[C@H]2OCN[C@@H]12)c1nc(C(F)(F)F)ns1", "relative_enthalpy_kcal_per_mol": 2.3}

**C9H11ClN6O5S2 (±0.3 kcal/mol)**

{"isomer": "N#CNc1c(S(=O)(=O)[C@](N)(OCC/C=N\\O)C(N)=O)nsc1Cl", "relative_enthalpy_kcal_per_mol": 0.0}
{"isomer": "N#CNc1c(S(=O)(=O)[C@](N)(OCC/C=N/O)C(N)=O)nsc1Cl", "relative_enthalpy_kcal_per_mol": 3.5}